Calculated isomers (gas phase, 298.15 K)

**C13H18BN3O4 (±0.9 kcal/mol)**

isomer	enthalpy above the lowest of these (kcal/mol)
NC(=O)c1cccc(NC(=O)N2CCCCC2)c1B(O)O	0.0
CC(=O)Nc1ccc(CC[C@]2(/C=N/O)CN2)c(B(O)O)c1	75.7

**C11H18ClF3O2 (±0.3 kcal/mol)**

isomer	enthalpy above the lowest of these (kcal/mol)
CO[C@H]1CC[C@H](Cl)[C@H](C)CC[C@H]1OC(F)(F)F	0.8
CO[C@H]1CC[C@H](Cl)[C@@H](C)CC[C@@H]1OC(F)(F)F	0.4
CO[C@H]1CC[C@H](Cl)[C@H](C)CC[C@@H]1OC(F)(F)F	0.4
CO[C@H]1CC[C@H](Cl)[C@@H](C)CC[C@H]1OC(F)(F)F	0.0

**C6H13NO2 (±0.19 kcal/mol)**

isomer	enthalpy above the lowest of these (kcal/mol)
COC/C=C(/O)CCN	1.4
COC/C=C(\O)CCN	0.0

**C12H12N2O2 (±0.7 kcal/mol)**

isomer	enthalpy above the lowest of these (kcal/mol)
N#Cc1ccc(N(C(=O)O)C2CCC2)cc1	0.9
C#C[C@H](NC(C)=O)NC(=O)c1ccccc1	14.8
N#Cc1ccc(C(=O)CCC(=O)CN)cc1	0.0

**C8H11NO2 (±0.2 kcal/mol)**

isomer	enthalpy above the lowest of these (kcal/mol)
C=CC/C=C(\C1CC1)[N+](=O)[O-]	0.0
C=CC/C=C(/C1CC1)[N+](=O)[O-]	1.3

**C13H21F2N (±0.7 kcal/mol)**

isomer	enthalpy above the lowest of these (kcal/mol)
C=C[C@]1(C(F)F)CC[C@H]2CCC[C@H]2N[C@H]1C	23.7
FC(F)[C@H]1C[C@@H]2CCCN[C@]23CCCC[C@H]13	0.0